Electron affinities of radicals, computed (isolated molecules, 298.15 K, ±2 kJ/mol)

radical	anion	electron affinity (kJ/mol)
O=C([CH]CO)Cc1ccc(F)cc1	O=C([CH-]CO)Cc1ccc(F)cc1	235.5
O=C([CH]c1ccc(F)cc1)CCO	O=C([CH-]c1ccc(F)cc1)CCO	243.1
[O]CCC(=O)Cc1ccc(F)cc1	O=C(CC[O-])Cc1ccc(F)cc1	261.2
[C]#Cc1ncccc1C(C)(C)C	[C-]#Cc1ncccc1C(C)(C)C	330.5